Computed vibrations of O=[N+]([O-])c1ccc(C/C(CO)=N/O)cc1, C9H10N2O4 (isolated molecules, harmonic):

Harmonic vibrations (cm^-1): 22, 38, 45, 56, 103, 120, 199, 247, 274, 287, 313, 333, 375, 409, 418, 433, 482, 492, 528, 568, 640, 652, 682, 726, 776, 809, 852, 855, 871, 883, 918, 952, 986, 1000, 1007, 1036, 1086, 1120, 1134, 1180, 1198, 1217, 1225, 1288, 1312, 1338, 1351, 1377, 1387, 1396, 1447, 1452, 1478, 1504, 1535, 1586, 1650, 1656, 1708, 3031, 3050, 3108, 3116, 3186, 3187, 3234, 3235, 3813, 3849
Zero-point energy: 119.8 kcal/mol
Entropy at 298.15 K (vibrations below 60 cm^-1 counted as 60): 494.6 J/(mol K)
Rotational constants (GHz): 1.506, 0.250, 0.239